Isomers (computed, isolated molecules, 298.15 K)

**C10H20ClN2O3P (±1.1 kJ/mol)**

isomer: relative enthalpy (kJ/mol)
- CO[C@@H](O)C[C@@]1(P(C)C)C[C@H](Cl)N[C@@H]1C(N)=O: 12.3
- CO[C@@H](O)C[C@]1(P(C)C)C[C@@H](Cl)N[C@@H]1C(N)=O: 10.6
- CO[C@@H](O)C[C@@]1(P(C)C)C[C@@H](Cl)N[C@H]1C(N)=O: 4.3
- CO[C@@H](O)C[C@@]1(P(C)C)C[C@@H](Cl)N[C@@H]1C(N)=O: 0.0

**C10H17N5 (±1 kJ/mol)**

- CN[C@@H]1c2nn[nH]c2C[C@@H]2CCC[C@@]21N: 9.4
- CN[C@@H]1c2nn[nH]c2C[C@H]2CCC[C@]21N: 6.0
- CN[C@@H]1c2nn[nH]c2C[C@H]2CCC[C@@]21N: 5.3
- CN[C@@H]1c2nn[nH]c2C[C@@H]2CCC[C@]21N: 0.0

**C6H10O3S2 (±2 kJ/mol)**

- C=CCC(=S)OCS(C)(=O)=O: 216.2
- CC(=O)COC(=S)C[S@@](C)=O: 187.6
- CC(=O)CSC(=O)C[S@@](C)=O: 130.7
- COC(=O)CC(=S)OCSC: 109.5
- CSCOC(=S)COC(C)=O: 98.6
- CSCOC(=S)CCC(=O)O: 56.4
- COC(=O)CSC(=O)CSC: 50.1
- CSCC(=O)SCCC(=O)O: 0.0

**C17H13N (±1.2 kJ/mol)**

- C=C(/C=C\c1ccc(C#N)cc1)c1ccccc1: 11.1
- C=C(/C=C/c1ccc(C#N)cc1)c1ccccc1: 0.0

**C4H9N (±0.6 kJ/mol)**

- CC/C=C\N: 0.5
- CC/C=C/N: 0.0

**C8H16BNO4 (±1 kJ/mol)**

- CO/C=C\[C@@H]1NC[C@H](B(O)O)CCO1: 27.2
- CO/C=C\[C@@H]1NC[C@@H](B(O)O)CCO1: 5.6
- CO/C=C/[C@@H]1NC[C@H](B(O)O)CCO1: 0.1
- CO/C=C/[C@@H]1NC[C@@H](B(O)O)CCO1: 0.0